Conformers of CC(=O)C[C@@H]1C(=O)N[C@H]1c1ccc(Cl)cc1 (computed, isolated molecules, atoms numbered as in the SMILES, hydrogens last, machine-learned potential, ±0.4 kJ/mol):

conformer: shape | energy above the lowest (kJ/mol)
1: C1-C2-C4-C5 170°; C2-C4-C5-C6 169°; N8-C9-C10-C11 -154° | 0.00
2: C1-C2-C4-C5 173°; C2-C4-C5-C6 168°; N8-C9-C10-C11 21° | 0.03
3: C1-C2-C4-C5 93°; C2-C4-C5-C6 169°; N8-C9-C10-C11 24° | 2.18
4: C1-C2-C4-C5 -102°; C2-C4-C5-C6 48°; N8-C9-C10-C11 28° | 2.69